Isomers (calculated, gas phase, 298.15 K):

C5H6N2O (±0.016 eV):

isomer: enthalpy above the lowest of these (eV)
c1cc([C@H]2CO2)[nH]n1: 1.983
C=Cc1cc(O)[nH]n1: 1.304
OCc1cnccn1: 0.724
Cc1ncc(O)cn1: 0.331
Nc1ncccc1O: 0.000

C21H34O (±0.014 eV):

CC(C)(CCc1ccccc1)[C@H]1CCCC[C@H](CCO)CC1: 0.039
CC(C)(CCc1ccccc1)[C@H]1CCCC[C@@H](CCO)CC1: 0.000

C18H26S (±0.013 eV):

c1ccc(CCC[C@H]2CCS[C@H]3CCC[C@@H]3C2)cc1: 0.018
c1ccc(CCC[C@H]2CCS[C@@H]3CCC[C@H]3C2)cc1: 0.013
c1ccc(CCC[C@H]2CCS[C@H]3CCC[C@H]3C2)cc1: 0.001
c1ccc(CCC[C@H]2CCS[C@@H]3CCC[C@@H]3C2)cc1: 0.000

C12H13ClN6O3S2 (±0.015 eV):

C=Cc1nncc(C)c1S(=O)(=O)/C=C(\NC)[C@H](Cl)Oc1nnsn1: 0.095
C=Cc1nncc(C)c1S(=O)(=O)/C=C(/NC)[C@H](Cl)Oc1nnsn1: 0.000

C18H31NO2S (±0.014 eV):

NC(=O)[C@H]1CC[C@H]2CC[C@@H]([C@H](O)C3CCCCCCC3)[C@@]21S: 0.445
NC(=O)[C@H]1CC[C@@H]2CC[C@H]([C@H](O)C3CCCCCCC3)[C@]21S: 0.178
NC(=O)[C@H]1CC[C@@H]2CC[C@H]([C@@H](O)C3CCCCCCC3)[C@@]21S: 0.014
NC(=O)[C@H]1CC[C@H]2CC[C@H]([C@H](O)C3CCCCCCC3)[C@]21S: 0.000

C5H11N3 (±0.016 eV):

C[C@H](C=[N+]=[N-])CCN: 0.390
CN(C)[C@H]1CCN=N1: 0.294
CC(C)[C@H]1CN=NN1: 0.000

C15H19NO (±0.03 eV):

C=CC[C@H](C=C)N/C=C\c1ccc(OC)cc1: 2.696
C=C[C@@H](C[C@@H](C=C)[C@@H]1CO1)c1ccc(N)cc1: 2.690
C=C[C@H](O/C=C/C1CCC1)c1ccc(N)cc1: 2.616
C=CO[C@H](/C=C/C1CCC1)c1ccc(N)cc1: 2.579
C=C(CO/C=C\c1ccc(N)cc1)C1CCC1: 2.515
C(#C[C@H]1CC[C@@H]2CCOC[C@H]2C1)c1cc[nH]c1: 2.092
C=C[C@H](C[C@@H](C=C)c1ccc(N)cc1)C(C)=O: 1.407
C=C[C@H](C[C@@H](C=C)c1ccccc1)NC(C)=O: 1.092
COC[C@@H]1CC[C@@H](c2ccc(C#N)cc2)CC1: 0.761
CC(C)(C)C[C@H](CC=O)c1ccc(C#N)cc1: 0.654
O=C(c1cccc2c1CCNC2)C1CCCC1: 0.501
CC(C)(C)c1cc(CCO)c2ncccc2c1: 0.000

C7H7FN2 (±0.009 eV):

FC/N=C\c1ccncc1: 0.341
FC/N=C/c1ccncc1: 0.000